## Isomers, computed (gas phase, 298.15 K)

### C9H15NO (±0.009 eV)

{"isomer": "CC/C=C/[C@@H]1C[C@@H]1NC(C)=O", "enthalpy_above_the_lowest_of_these_ev": 0.000}
{"isomer": "CC/C=C\\[C@@H]1C[C@@H]1NC(C)=O", "enthalpy_above_the_lowest_of_these_ev": 0.046}
{"isomer": "CC/C=C\\[C@@H]1C[C@H]1NC(C)=O", "enthalpy_above_the_lowest_of_these_ev": 0.066}

### C10H9ClO2 (±0.02 eV)

{"isomer": "O=C(CCl)CC(=O)c1ccccc1", "enthalpy_above_the_lowest_of_these_ev": 0.000}
{"isomer": "O=C(/C=C\\O)Cc1ccc(Cl)cc1", "enthalpy_above_the_lowest_of_these_ev": 0.024}
{"isomer": "O=C(/C=C\\[C@@H](O)Cl)c1ccccc1", "enthalpy_above_the_lowest_of_these_ev": 0.463}
{"isomer": "O=C(C[C@@H]1CO1)c1ccc(Cl)cc1", "enthalpy_above_the_lowest_of_these_ev": 1.100}

### C4H4F3N3S (±0.02 eV)

{"isomer": "CSc1n[nH]c(C(F)(F)F)n1", "enthalpy_above_the_lowest_of_these_ev": 0.000}
{"isomer": "NCc1nnc(C(F)(F)F)s1", "enthalpy_above_the_lowest_of_these_ev": 0.453}
{"isomer": "NN(c1ccsn1)C(F)(F)F", "enthalpy_above_the_lowest_of_these_ev": 0.583}
{"isomer": "CNc1snnc1C(F)(F)F", "enthalpy_above_the_lowest_of_these_ev": 0.693}
{"isomer": "CSc1[nH]nnc1C(F)(F)F", "enthalpy_above_the_lowest_of_these_ev": 0.723}

### C11H13FO (±0.02 eV)

{"isomer": "OC[C@@H]1CCc2cccc(F)c2C1", "enthalpy_above_the_lowest_of_these_ev": 0.000}
{"isomer": "CC(C)CC(=O)c1cccc(F)c1", "enthalpy_above_the_lowest_of_these_ev": 0.059}
{"isomer": "CC(=O)CCc1cccc(CF)c1", "enthalpy_above_the_lowest_of_these_ev": 0.179}
{"isomer": "OCC[C@@H]1Cc2ccc(F)cc2C1", "enthalpy_above_the_lowest_of_these_ev": 0.184}
{"isomer": "Cc1cc2c(c([C@@H](C)F)c1)CCO2", "enthalpy_above_the_lowest_of_these_ev": 0.191}
{"isomer": "CC(C)c1cccc(C(=O)CF)c1", "enthalpy_above_the_lowest_of_these_ev": 0.286}
{"isomer": "COCc1cccc(/C=C/CF)c1", "enthalpy_above_the_lowest_of_these_ev": 1.354}